Conformers, computed (isolated molecules, atoms numbered as in the SMILES, hydrogens last, from a machine-learned potential, ±0.4 kJ/mol)

CC(C)c1ccccc1[Si](C)(C)C

| conformer | shape | energy above the lowest (kJ/mol) |
| --- | --- | --- |
| 1 | C1-C2-C4-C5 61°; C8-C9-Si10-C11 119° | 0.00 |
| 2 | C1-C2-C4-C5 -98°; C8-C9-Si10-C11 -99° | 24.11 |

CC(C)c1ccn(C#N)c1

| conformer | shape | energy above the lowest (kJ/mol) |
| --- | --- | --- |
| 1 | C1-C2-C4-C5 -62° | 0.00 |
| 2 | C1-C2-C4-C5 -118° | 3.95 |

CC(C)c1ccnc(Cc2cccnn2)n1

| conformer | shape | energy above the lowest (kJ/mol) |
| --- | --- | --- |
| 1 | C1-C2-C4-C5 -121°; N7-C8-C9-C10 -84°; C8-C9-C10-C11 60° | 0.00 |
| 2 | C1-C2-C4-C5 -121°; N7-C8-C9-C10 74°; C8-C9-C10-C11 -67° | 0.03 |
| 3 | C1-C2-C4-C5 115°; N7-C8-C9-C10 68°; C8-C9-C10-C11 -71° | 0.31 |
| 4 | C1-C2-C4-C5 -118°; N7-C8-C9-C10 -98°; C8-C9-C10-C11 -61° | 1.04 |
| 5 | C1-C2-C4-C5 -121°; N7-C8-C9-C10 -171°; C8-C9-C10-C11 -75° | 1.52 |

CC(C)c1ccnn1C=O

| conformer | shape | energy above the lowest (kJ/mol) |
| --- | --- | --- |
| 1 | C1-C2-C4-C5 -104°; N7-N8-C9-O10 -179° | 0.00 |
| 2 | C1-C2-C4-C5 116°; N7-N8-C9-O10 180° | 7.15 |
| 3 | C1-C2-C4-C5 -103°; N7-N8-C9-O10 2° | 23.02 |
| 4 | C1-C2-C4-C5 115°; N7-N8-C9-O10 0° | 30.26 |

CC(C)c1ccnnc1

| conformer | shape | energy above the lowest (kJ/mol) |
| --- | --- | --- |
| 1 | C1-C2-C4-C5 62° | 0.00 |
| 2 | C1-C2-C4-C5 -118° | 0.44 |

CC(C)c1cnc(C#CC2(N(C)c3nnon3)CC2)cn1

| conformer | shape | energy above the lowest (kJ/mol) |
| --- | --- | --- |
| 1 | C1-C2-C4-C5 -121°; C9-C10-N11-C12 -68°; C10-N11-C13-N14 31° | 0.00 |
| 2 | C1-C2-C4-C5 119°; C9-C10-N11-C12 -68°; C10-N11-C13-N14 -170° | 0.47 |
| 3 | C1-C2-C4-C5 -119°; C9-C10-N11-C12 -68°; C10-N11-C13-N14 -169° | 0.74 |
| 4 | C1-C2-C4-C5 -60°; C9-C10-N11-C12 -69°; C10-N11-C13-N14 33° | 3.84 |
| 5 | C1-C2-C4-C5 60°; C9-C10-N11-C12 -68°; C10-N11-C13-N14 31° | 4.24 |